## Enthalpies of homolysis of C=CCOC(=O)NCF, calculated (isolated molecules, 298.15 K, machine-learned potential, ±0.5 kcal/mol)

bond,radicals formed,enthalpy of homolysis (kcal/mol)
C-O,[CH2]C=C (allyl radical) + [O]C(=O)NCF,75.4
C-H,C=C[CH]OC(=O)NCF + [H] (hydrogen atom),83.5
C-H,C=CCOC(=O)N[CH]F + [H] (hydrogen atom),99.8
C-C,[CH]=C (vinyl radical) + [CH2]OC(=O)NCF,99.9
C-O,C=CC[O] + O=[C]NCF,101.0
C-N,C=CCO[C]=O + [NH]CF,101.5
C-N,C=CCOC([NH])=O + [CH2]F,102.3
C-H,C=[C]COC(=O)NCF + [H] (hydrogen atom),110.3
C-F,[CH2]NC(=O)OCC=C + [F] (fluorine atom),110.6
N-H,C=CCOC(=O)[N]CF + [H] (hydrogen atom),111.0
C-H,[CH]=CCOC(=O)NCF + [H] (hydrogen atom),111.9